**Calculated tautomers (isolated molecules, 298.15 K, from a machine-learned potential, ±1.7 kJ/mol)**

tautomer A,tautomer B,ΔH (A to B) (kJ/mol),ΔG (A to B) (kJ/mol)
C=CN1CC(S)CC1=O,C=CN1CC(S)C=C1O,104.2,103.1